# Conformers of CC(=O)[C@H]1C[C@H](C)[C@@H]1C(C)(C)C (calculated, isolated molecules, atoms numbered as in the SMILES, hydrogens last, ±0.004 eV)

conformer	shape	energy above the lowest (eV)
1	C1-C2-C4-C5 126°; C6-C8-C9-C10 -63°	0.000
2	C1-C2-C4-C5 93°; C6-C8-C9-C10 -63°	0.002
3	C1-C2-C4-C5 174°; C6-C8-C9-C10 69°	0.033
4	C1-C2-C4-C5 -62°; C6-C8-C9-C10 58°	0.039